Conformers (calculated, isolated molecules, atoms numbered as in the SMILES, hydrogens last, machine-learned potential, ±0.1 kcal/mol)

NS(=O)(=O)[C@]1(NO)COCC[C@@]1(S)Br

conformer	shape	relative energy (kcal/mol)
1	H15-N1-S2-O3 51°; N1-S2-C5-N6 90°; S2-C5-N6-O7 -60°; C5-N6-O7-H18 -128°; C11-C12-S13-H25 -60°; S2 on C5 axial; N6 on C5 equatorial; S13 on C12 equatorial; Br14 on C12 axial	0.00
2	H15-N1-S2-O3 -133°; N1-S2-C5-N6 75°; S2-C5-N6-O7 80°; C5-N6-O7-H18 -87°; C11-C12-S13-H25 177°; S2 on C5 axial; N6 on C5 equatorial; S13 on C12 equatorial; Br14 on C12 axial; hydrogen bond O7-H···O3 2.04 Å	1.93
3	H15-N1-S2-O3 26°; N1-S2-C5-N6 84°; S2-C5-N6-O7 -63°; C5-N6-O7-H18 -113°; C11-C12-S13-H25 -176°; S2 on C5 equatorial; N6 on C5 axial; S13 on C12 axial; Br14 on C12 equatorial	1.96
4	H15-N1-S2-O3 -53°; N1-S2-C5-N6 -58°; S2-C5-N6-O7 70°; C5-N6-O7-H18 119°; C11-C12-S13-H25 169°	5.05

NS(=O)(=O)C1(NS(=O)(=O)c2nc[nH]n2)CCCCCC1

conformer	shape	relative energy (kcal/mol)
1	H21-N1-S2-O3 21°; N1-S2-C5-N6 41°; S2-C5-N6-S7 88°; C5-N6-S7-O8 178°; N6-S7-C10-N11 -55°; hydrogen bond N1-H···N11 2.18 Å	0.00
2	H21-N1-S2-O3 -172°; N1-S2-C5-N6 43°; S2-C5-N6-S7 85°; C5-N6-S7-O8 174°; N6-S7-C10-N11 -50°; hydrogen bond N1-H···N11 2.10 Å	1.07
3	H21-N1-S2-O3 -117°; N1-S2-C5-N6 69°; S2-C5-N6-S7 -117°; C5-N6-S7-O8 -40°; N6-S7-C10-N11 64°	4.48
4	H21-N1-S2-O3 6°; N1-S2-C5-N6 -179°; S2-C5-N6-S7 -80°; C5-N6-S7-O8 -33°; N6-S7-C10-N11 49°	5.61
5	H21-N1-S2-O3 -112°; N1-S2-C5-N6 75°; S2-C5-N6-S7 -82°; C5-N6-S7-O8 78°; N6-S7-C10-N11 -49°; hydrogen bond N1-H···O8 2.17 Å	6.34

NS(=O)(=O)[C@]1(O)C[C@H]1N(O)[C@H](F)Sc1nccnn1

conformer	shape	relative energy (kcal/mol)
1	H20-N1-S2-O3 -143°; N1-S2-C5-O6 -68°; S2-C5-O6-H22 -61°; C7-C8-N9-O10 -97°; C8-N9-O10-H26 138°	0.00
2	H20-N1-S2-O3 -131°; N1-S2-C5-O6 70°; S2-C5-O6-H22 53°; C7-C8-N9-O10 153°; C8-N9-O10-H26 -117°	1.41
3	H20-N1-S2-O3 -126°; N1-S2-C5-O6 64°; S2-C5-O6-H22 78°; C7-C8-N9-O10 -70°; C8-N9-O10-H26 118°	2.17
4	H20-N1-S2-O3 -125°; N1-S2-C5-O6 66°; S2-C5-O6-H22 75°; C7-C8-N9-O10 143°; C8-N9-O10-H26 -156°	2.46
5	H20-N1-S2-O3 7°; N1-S2-C5-O6 64°; S2-C5-O6-H22 80°; C7-C8-N9-O10 138°; C8-N9-O10-H26 -160°	2.96

NS(=O)(=O)[C@]1(O)C[C@H]1N(O)[C@@H](F)Sc1nccnn1

conformer	shape	relative energy (kcal/mol)
1	H20-N1-S2-O3 135°; N1-S2-C5-O6 67°; S2-C5-O6-H22 63°; C7-C8-N9-O10 154°; C8-N9-O10-H26 -141°	0.00
2	H20-N1-S2-O3 1°; N1-S2-C5-O6 -65°; S2-C5-O6-H22 -62°; C7-C8-N9-O10 151°; C8-N9-O10-H26 -111°	0.62
3	H20-N1-S2-O3 -176°; N1-S2-C5-O6 60°; S2-C5-O6-H22 93°; C7-C8-N9-O10 -55°; C8-N9-O10-H26 133°; hydrogen bond O6-H···N15 1.89 Å	1.40
4	H20-N1-S2-O3 9°; N1-S2-C5-O6 64°; S2-C5-O6-H22 85°; C7-C8-N9-O10 24°; C8-N9-O10-H26 -116°	3.09
5	H20-N1-S2-O3 -176°; N1-S2-C5-O6 57°; S2-C5-O6-H22 89°; C7-C8-N9-O10 27°; C8-N9-O10-H26 -116°	5.17

NS(=O)(=O)[C@]1(O)C[C@@H]1N(O)[C@H](F)Sc1nccnn1

conformer	shape	relative energy (kcal/mol)
1	H20-N1-S2-O3 -22°; N1-S2-C5-O6 163°; S2-C5-O6-H22 -58°; C7-C8-N9-O10 72°; C8-N9-O10-H26 69°	0.00
2	H20-N1-S2-O3 42°; N1-S2-C5-O6 161°; S2-C5-O6-H22 -54°; C7-C8-N9-O10 -160°; C8-N9-O10-H26 89°; hydrogen bond N1-H···N15 2.05 Å; hydrogen bond O10-H···O4 1.95 Å	0.02
3	H20-N1-S2-O3 -155°; N1-S2-C5-O6 159°; S2-C5-O6-H22 -60°; C7-C8-N9-O10 -158°; C8-N9-O10-H26 89°; hydrogen bond O10-H···O4 1.93 Å	0.78
4	H20-N1-S2-O3 -22°; N1-S2-C5-O6 159°; S2-C5-O6-H22 -59°; C7-C8-N9-O10 -158°; C8-N9-O10-H26 89°; hydrogen bond O10-H···O4 1.93 Å	1.13
5	H20-N1-S2-O3 180°; N1-S2-C5-O6 -89°; S2-C5-O6-H22 -37°; C7-C8-N9-O10 -53°; C8-N9-O10-H26 113°; hydrogen bond N1-H···O10 2.21 Å; hydrogen bond O6-H···O4 2.09 Å	2.90

NS(=O)(=O)[C@]1(O)CCCCN[C@]1(Br)CCO

conformer	shape	relative energy (kcal/mol)
1	H17-N1-S2-O3 -109°; N1-S2-C5-O6 52°; S2-C5-O6-H19 82°; N11-C12-C14-C15 -49°; C12-C14-C15-O16 -59°; hydrogen bond O16-H···O4 1.89 Å	0.00
2	H17-N1-S2-O3 10°; N1-S2-C5-O6 64°; S2-C5-O6-H19 54°; N11-C12-C14-C15 49°; C12-C14-C15-O16 -70°; hydrogen bond O6-H···O4 2.29 Å; hydrogen bond N11-H···O16 1.89 Å	2.04